Reaction thermochemistry (computed, gas phase, 298.15 K, ±4 kJ/mol):

{"reaction": "CC(C)c1c(C#N)cc(N)c(CF)c1O + O[N+](=O)[O-] -> CC(C)c1c(O)c(CF)c(N)c([N+](=O)[O-])c1C#N + O", "delta_h_kj_per_mol": -96.0, "gibbs_energy_of_reaction_kj_per_mol": -88.7, "log10_k": 15.5}
{"reaction": "CC(C)c1c(C#N)cc(N)c(CF)c1O + ClCl -> CC(C)c1c(C#N)cc(N)c(C(F)Cl)c1O + Cl", "delta_h_kj_per_mol": -125.0, "gibbs_energy_of_reaction_kj_per_mol": -121.0, "log10_k": 21.2}
{"reaction": "CC(C)c1c(C#N)cc(N)c(CF)c1O + C -> CCC + Cc1c(C#N)cc(N)c(CF)c1O", "delta_h_kj_per_mol": 3.9, "gibbs_energy_of_reaction_kj_per_mol": -4.6, "log10_k": 0.8}
{"reaction": "CC(C)c1c(C#N)cc(N)c(CF)c1O + O -> CC(C)c1c(C(N)=O)cc(N)c(CF)c1O", "delta_h_kj_per_mol": -62.2, "gibbs_energy_of_reaction_kj_per_mol": -14.3, "log10_k": 2.5}
{"reaction": "CC(C)c1c(C#N)cc(N)c(CF)c1O + C -> CF + Cc1c(N)cc(C#N)c(C(C)C)c1O", "delta_h_kj_per_mol": 19.9, "gibbs_energy_of_reaction_kj_per_mol": 12.1, "log10_k": -2.1}
{"reaction": "CC(C)c1c(C#N)cc(N)c(CF)c1O + ClCl -> CC(C)c1c(O)c(CF)c(N)c(Cl)c1C#N + Cl", "delta_h_kj_per_mol": -112.3, "gibbs_energy_of_reaction_kj_per_mol": -110.4, "log10_k": 19.3}
{"reaction": "CC(C)c1c(C#N)cc(N)c(CF)c1O + ClCl -> CC(C)(Cl)c1c(C#N)cc(N)c(CF)c1O + Cl", "delta_h_kj_per_mol": -123.9, "gibbs_energy_of_reaction_kj_per_mol": -115.6, "log10_k": 20.2}